Bonds broken and formed (computed, isolated molecules, 298.15 K, bond dissociation enthalpies in kcal/mol, ±0.5 kcal/mol):

Cc1ccc(CC=C=O)cc1 + Cl (hydrogen chloride) -> O=C=CCc1ccc(CCl)cc1 + [H][H] (hydrogen); broken C-H in Cc1ccc(CC=C=O)cc1 89.5, Cl-H in Cl (hydrogen chloride) 103.0; formed C-Cl in O=C=CCc1ccc(CCl)cc1 71.4, H-H in [H][H] (hydrogen) 104.1; ΔH 192.5 - 175.5 = 17.0 kcal/mol

CN(C)c1cc(C2CC2)no1 + ClCl (chlorine) -> CN(CCl)c1cc(C2CC2)no1 + Cl (hydrogen chloride); broken C-H in CN(C)c1cc(C2CC2)no1 92.8, Cl-Cl in ClCl (chlorine) 57.8; formed C-Cl in CN(CCl)c1cc(C2CC2)no1 79.3, H-Cl in Cl (hydrogen chloride) 103.0; ΔH 150.6 - 182.3 = -31.7 kcal/mol

C=CCC(=C)C1CC1 + N (ammonia) -> C=C(CN)C1CC1 + C=C (ethylene); broken C-C in C=CCC(=C)C1CC1 87.5, N-H in N (ammonia) 107.2; formed C-N in C=C(CN)C1CC1 73.0, C-H in C=C (ethylene) 110.5; ΔH 194.7 - 183.5 = 11.2 kcal/mol